Conformers of CP(C)[C@@H]1CCCC[C@@H](CCO)C1 (calculated, isolated molecules, atoms numbered as in the SMILES, hydrogens last, ±0.1 kcal/mol):

| conformer | shape | ΔE (kcal/mol) |
| --- | --- | --- |
| 1 | C1-P2-C4-C5 -74°; C8-C9-C10-C11 -179°; C9-C10-C11-O12 60°; C10-C11-O12-H34 -67° | 0.00 |
| 2 | C1-P2-C4-C5 -160°; C8-C9-C10-C11 -166°; C9-C10-C11-O12 -80°; C10-C11-O12-H34 -178° | 0.11 |
| 3 | C1-P2-C4-C5 -75°; C8-C9-C10-C11 -176°; C9-C10-C11-O12 173°; C10-C11-O12-H34 176° | 0.21 |
| 4 | C1-P2-C4-C5 -68°; C8-C9-C10-C11 -58°; C9-C10-C11-O12 -177°; C10-C11-O12-H34 59° | 0.27 |
| 5 | C1-P2-C4-C5 -75°; C8-C9-C10-C11 -75°; C9-C10-C11-O12 -180°; C10-C11-O12-H34 -61° | 0.38 |